Enthalpies of isomers, calculated (isolated molecules, 298.15 K):

**C13H19N7O (±0.9 kcal/mol)**

isomer,ΔH relative to the lowest isomer listed (kcal/mol)
O=C(c1nc[nH]n1)[C@@H]1CNCC[C@@H]1CCCc1ncn[nH]1,0.0
CN(CNC(=O)c1cncnn1)c1ncc(C(C)(C)C)[nH]1,6.2
C[C@@H](c1nnn[nH]1)[C@H]1CCCO[C@@H]1CNc1ncccn1,11.9
CN(C)c1cnncc1CCn1nccc1/C(CN)=N/O,72.4

**C11H8BrF3O2 (±0.3 kcal/mol)**

isomer,ΔH relative to the lowest isomer listed (kcal/mol)
O=C1OC[C@@H](c2ccc(C(F)(F)F)cc2)[C@@H]1Br,0.0
O=C1OC[C@@H](c2ccc(C(F)(F)F)cc2)[C@H]1Br,1.1

**C12H22ClN5O3SSi (±0.3 kcal/mol)**

isomer,ΔH relative to the lowest isomer listed (kcal/mol)
C[Si](C)(C)[C@@]1(S(N)(=O)=O)CC[C@](CCl)(NC(=O)c2ncn[nH]2)C1,0.0
C[Si](C)(C)[C@@]1(S(N)(=O)=O)CC[C@@](CCl)(NC(=O)c2ncn[nH]2)C1,0.7